Conformers (computed, gas phase, atoms numbered as in the SMILES, hydrogens last, machine-learned potential, ±0.4 kJ/mol)

**NC(=O)[C@@]12NCCC[C@@H]1CCC[C@@H]2/C=N/c1cccc2c[nH]cc12**

conformer: shape | energy above the lowest (kJ/mol)
- 1: H25-N1-C2-O3 -157°; N1-C2-C4-N5 24°; C12-C13-C14-N15 -111°; C14-N15-C16-C17 51°; C2 on C4 axial; C13 on C4 equatorial; C10 on C9 axial; C2 on C4 equatorial; N5 on C4 axial; C8 on C9 equatorial; C14 on C13 equatorial; hydrogen bond N1-H···N15 2.26 Å; hydrogen bond N5-H···N15 2.16 Å | 0.0
- 2: H25-N1-C2-O3 -6°; N1-C2-C4-N5 16°; C12-C13-C14-N15 -7°; C14-N15-C16-C17 50°; C2 on C4 axial; C13 on C4 equatorial; C10 on C9 axial; C2 on C4 equatorial; N5 on C4 axial; C8 on C9 equatorial; C14 on C13 equatorial | 1.5
- 3: H25-N1-C2-O3 -11°; N1-C2-C4-N5 16°; C12-C13-C14-N15 -118°; C14-N15-C16-C17 -91°; C2 on C4 axial; C13 on C4 equatorial; C10 on C9 axial; C2 on C4 equatorial; N5 on C4 axial; C8 on C9 equatorial; C14 on C13 equatorial; hydrogen bond N5-H···N15 2.19 Å | 5.1
- 4: H25-N1-C2-O3 12°; N1-C2-C4-N5 -158°; C12-C13-C14-N15 114°; C14-N15-C16-C17 -54°; C2 on C4 axial; C13 on C4 equatorial; C10 on C9 axial; C2 on C4 equatorial; N5 on C4 axial; C8 on C9 equatorial; C14 on C13 equatorial | 9.2

**NC(=O)[C@@]12NCCC[C@@H]1CCC[C@H]2/C=N/c1cccc2c[nH]cc12**

- 1: H25-N1-C2-O3 13°; N1-C2-C4-N5 -144°; C12-C13-C14-N15 100°; C14-N15-C16-C17 -52°; C2 on C4 axial; C13 on C4 equatorial; C10 on C9 axial; C2 on C4 equatorial; N5 on C4 axial; C8 on C9 equatorial; C14 on C13 axial; hydrogen bond N1-H···N15 2.29 Å | 0.0
- 2: H25-N1-C2-O3 155°; N1-C2-C4-N5 -133°; C12-C13-C14-N15 97°; C14-N15-C16-C17 123°; C2 on C4 axial; C13 on C4 equatorial; C10 on C9 axial; C2 on C4 equatorial; N5 on C4 axial; C8 on C9 equatorial; C14 on C13 axial | 1.6
- 3: H25-N1-C2-O3 152°; N1-C2-C4-N5 -145°; C12-C13-C14-N15 105°; C14-N15-C16-C17 -136°; C2 on C4 axial; C13 on C4 equatorial; C10 on C9 axial; C2 on C4 equatorial; N5 on C4 axial; C8 on C9 equatorial; C14 on C13 axial; hydrogen bond N1-H···N15 2.24 Å | 6.6
- 4: H25-N1-C2-O3 -176°; N1-C2-C4-N5 9°; C12-C13-C14-N15 -126°; C14-N15-C16-C17 143° | 13.2
- 5: H25-N1-C2-O3 -172°; N1-C2-C4-N5 11°; C12-C13-C14-N15 16°; C14-N15-C16-C17 61° | 14.3

**C[C@@H](NC(=O)c1ncncn1)[C@@H]1CCC[C@@H](C#N)S1**

- 1: C1-C2-N3-C4 -134°; C2-N3-C4-O5 -2°; N3-C4-C6-N7 0°; C1-C2-C12-C13 179°; C2 on C12 equatorial; C17 on C16 axial | 0.0
- 2: C1-C2-N3-C4 -155°; C2-N3-C4-O5 5°; N3-C4-C6-N7 5°; C1-C2-C12-C13 69°; C2 on C12 equatorial; C17 on C16 axial | 1.1
- 3: C1-C2-N3-C4 -77°; C2-N3-C4-O5 1°; N3-C4-C6-N7 -1°; C1-C2-C12-C13 -62°; C2 on C12 equatorial; C17 on C16 axial | 4.4
- 4: C1-C2-N3-C4 -158°; C2-N3-C4-O5 4°; N3-C4-C6-N7 -177°; C1-C2-C12-C13 68° | 20.0
- 5: C1-C2-N3-C4 -159°; C2-N3-C4-O5 7°; N3-C4-C6-N7 6°; C1-C2-C12-C13 75° | 21.1